A relaxed molecule, calculated positions (Å). Atoms in the order of the SMILES, hydrogens last

Positions:
C1 1.821 -2.517 2.278
C2 1.671 -1.226 2.573
C3 1.702 -0.098 1.592
C4 2.103 -0.478 0.176
C5 2.251 0.765 -0.686
C6 1.474 0.800 -1.970
O7 2.975 1.670 -0.335
S8 0.091 0.780 1.600
C9 -0.941 -0.488 0.966
C10 -1.905 -0.277 0.059
C11 -2.211 0.995 -0.608
C12 -2.753 0.955 -2.018
C13 -3.653 1.341 -0.888
H14 2.004 -2.860 1.269
H15 1.772 -3.268 3.053
H16 1.479 -0.932 3.598
H17 2.386 0.677 1.946
H18 1.374 -1.163 -0.258
H19 3.074 -0.982 0.199
H20 1.775 -0.040 -2.599
H21 0.412 0.673 -1.751
H22 1.646 1.736 -2.492
H23 -0.798 -1.473 1.394
H24 -2.532 -1.122 -0.211
H25 -1.560 1.823 -0.364
H26 -2.427 1.727 -2.698
H27 -2.890 -0.019 -2.463
H28 -3.943 2.376 -0.795
H29 -4.399 0.627 -0.570

SMILES: C=C[C@@H](CC(C)=O)S/C=C\C1CC1